**Reaction energies, computed (isolated molecules, 298.15 K, ±2 to 4 kJ/mol)**

reaction: type; reaction enthalpy (kJ/mol); ΔG (kJ/mol)
O=C(O)C1CC(C2CC2)OC1=O + [H][H] (hydrogen) → CC(C)C1CC(C(=O)O)C(=O)O1: opening of the three-membered ring with hydrogen; -159.6; -125.4
O=C(O)C1CC(C2CC2)OC1=O + [H][H] (hydrogen) → CCCC1CC(C(=O)O)C(=O)O1: opening of the three-membered ring with hydrogen; -152.3; -119.6
CP(C)c1cc(=O)cco1 + ClCl (chlorine) → CP(CCl)c1cc(=O)cco1 + Cl (hydrogen chloride): chlorination of a saturated carbon; -109.4; -105.7
CP(C)c1cc(=O)cco1 + ClCl (chlorine) → CP(C)c1cc(=O)cc(Cl)o1 + Cl (hydrogen chloride): chlorination of the aromatic ring; -117.4; -115.2
CO[SiH2]C1CO1 + O (water) → CO[SiH2]C(O)CO: opening of the epoxide with water; -85.4; -42.9
CO[SiH2]C1CO1 + ClCl (chlorine) → CO[SiH2]C1OC1Cl + Cl (hydrogen chloride): chlorination of a saturated carbon; -128.4; -125.9
CC(C)C=CCC(F)(F)F + ClCl (chlorine) → CC(C)(Cl)C=CCC(F)(F)F + Cl (hydrogen chloride): chlorination of a saturated carbon; -133.9; -128.8
CC(C)C=CCC(F)(F)F + O (water) → CC(C)CC(O)CC(F)(F)F: addition of water to the C=C bond; -38.1; 12.4
C#CCC(=O)C=CCNC(C)=O + O (water) → C#CCC(=O)C(O)CCNC(C)=O: addition of water to the C=C bond; -55.3; -2.0
C#CCC(=O)C=CCNC(C)=O + CO (methanol) → C#CCC(O)(C=CCNC(C)=O)OC: addition of methanol to the carbonyl group; -35.5; 19.2
CC(C)NNC(=NO)OC(=O)c1nsnc1N + C (methane) → CC(C)NNC(=NO)OC=O + Cc1nsnc1N: exchange of groups with methane; 35.2; 19.7
CC(C)NNC(=NO)OC(=O)c1nsnc1N + [H][H] (hydrogen) → CC(C)NNC(NO)OC(=O)c1nsnc1N: hydrogenation of the C=N bond; -67.4; -30.3
COC(=N)COC(F)(F)F + [H][H] (hydrogen) → COC(N)COC(F)(F)F: hydrogenation of the C=N bond; -58.0; -22.9
COC(=N)COC(F)(F)F + C (methane) → CCOC(F)(F)F + COC=N: exchange of groups with methane; 19.8; 10.7
O=C(O)C1CCCCC1S + ClCl (chlorine) → O=C(O)C1CCC(Cl)CC1S + Cl (hydrogen chloride): chlorination of a saturated carbon; -128.7; -124.5
O=C(O)C1CCCCC1S + ClCl (chlorine) → O=C(O)C1CCCC(Cl)C1S + Cl (hydrogen chloride): chlorination of a saturated carbon; -123.1; -121.1
CC(=O)Oc1ccccc1C(C)(C)C + O[N+](=O)[O-] (nitric acid) → CC(=O)Oc1cccc([N+](=O)[O-])c1C(C)(C)C + O (water): nitration of the aromatic ring with nitric acid; -85.1; -77.9
CC(=O)Oc1ccccc1C(C)(C)C + O[N+](=O)[O-] (nitric acid) → CC(=O)Oc1cc([N+](=O)[O-])ccc1C(C)(C)C + O (water): nitration of the aromatic ring with nitric acid; -127.2; -121.2
C=C(C=CC#CC)Cc1ccccc1 + [H][H] (hydrogen) → CC#CC=CC(C)Cc1ccccc1: hydrogenation of the C=C bond; -105.8; -71.0
C=C(C=CC#CC)Cc1ccccc1 + C (methane) → C=C(C)Cc1ccccc1 + C=CC#CC: exchange of groups with methane; 35.3; 23.6
O=[N+]([O-])c1cc2cccc(C(F)(F)F)c2[nH]1 + O[N+](=O)[O-] (nitric acid) → O=[N+]([O-])c1cc(C(F)(F)F)c2[nH]c([N+](=O)[O-])cc2c1 + O (water): nitration of the aromatic ring with nitric acid; -119.3; -113.3
O=[N+]([O-])c1cc2cccc(C(F)(F)F)c2[nH]1 + 3 [H][H] (hydrogen) → Nc1cc2cccc(C(F)(F)F)c2[nH]1 + 2 O (water): reduction of the nitro group with hydrogen; -463.4; -450.7
ClC1CCSCC1 + ClCl (chlorine) → ClC1CCSC(Cl)C1 + Cl (hydrogen chloride): chlorination of a saturated carbon; -122.4; -120.4
ClC1CCSCC1 + OO (hydrogen peroxide) → O=S1CCC(Cl)CC1 + O (water): oxidation of the sulfur atom with hydrogen peroxide; -224.0; -217.7